# Calculated reaction enthalpies from bond strengths (isolated molecules, 298.15 K, bond dissociation enthalpies in kcal/mol, machine-learned potential, ±0.6 kcal/mol)

C=Cc1ccc(CN)nc1 + BrBr → C=Cc1ccc(Br)nc1 + NCBr
Broken: C-C in C=Cc1ccc(CN)nc1 92.7, Br-Br in BrBr 46.0
Formed: C-Br in C=Cc1ccc(Br)nc1 77.9, C-Br in NCBr 68.1
ΔH = 138.7 - 146.0 = -7.3 kcal/mol

COc1cccc(OCCN)c1 + C → CN + CCOc1cccc(OC)c1
Broken: N-C in COc1cccc(OCCN)c1 87.2, C-H in C 104.7
Formed: N-C in CN 84.2, C-H in CCOc1cccc(OC)c1 102.8
ΔH = 191.9 - 187.0 = 4.9 kcal/mol

C=CC=C(C)C(=O)c1ccco1 + C → C=CC=C(CC)C(=O)c1ccco1 + [H][H]
Broken: C-H in C=CC=C(C)C(=O)c1ccco1 85.3, C-H in C 104.7
Formed: C-C in C=CC=C(CC)C(=O)c1ccco1 73.3, H-H in [H][H] 104.1
ΔH = 190.0 - 177.4 = 12.6 kcal/mol

O=C=Cc1ccncc1 + Cl → O=C=Cc1ccnc(Cl)c1 + [H][H]
Broken: C-H in O=C=Cc1ccncc1 107.3, Cl-H in Cl 103.0
Formed: C-Cl in O=C=Cc1ccnc(Cl)c1 92.9, H-H in [H][H] 104.1
ΔH = 210.3 - 197.0 = 13.3 kcal/mol